Calculated geometry (isolated molecules, Å, at the energy minimum)

c1cc2c([nH]1)NCCC2, C7H10N2

19
c1cc2c([nH]1)NCCC2
C -2.670 -0.119 0.451
C -2.070 -0.060 -0.778
C -0.656 -0.017 -0.571
C -0.460 -0.051 0.785
N -1.673 -0.116 1.409
N 0.760 0.045 1.465
C 1.883 -0.234 0.561
C 1.727 0.556 -0.733
C 0.495 0.101 -1.520
H -3.706 -0.173 0.732
H -2.582 -0.052 -1.725
H -1.819 -0.073 2.399
H 0.790 -0.566 2.269
H 2.802 0.048 1.071
H 1.938 -1.302 0.318
H 2.631 0.437 -1.330
H 1.632 1.614 -0.480
H 0.275 0.818 -2.312
H 0.703 -0.854 -2.011

Rotational constants (GHz): 3.402, 1.554, 1.109

c1cc2c([nH]1)OCNCC2, C7H10N2O

20
c1cc2c([nH]1)OCNCC2
C 0.918 -1.576 -2.182
C 1.504 -0.459 -1.646
C 0.803 -0.113 -0.449
C -0.199 -1.046 -0.321
N -0.131 -1.923 -1.364
O -1.141 -1.248 0.631
C -1.831 -0.047 1.045
N -1.074 0.917 1.756
C -0.123 1.726 1.006
C 1.118 0.992 0.508
H 1.146 -2.141 -3.066
H 2.352 0.064 -2.054
H -0.764 -2.689 -1.491
H -2.624 -0.430 1.681
H -2.247 0.427 0.154
H -0.667 0.527 2.595
H -0.660 2.147 0.154
H 0.176 2.557 1.646
H 1.664 0.604 1.375
H 1.780 1.710 0.021

Rotational constants (GHz): 2.595, 1.232, 0.880

c1cc2c(c(CC[C@H]3C[C@@H]4CCN[C@@H]4CCN3)c1)CCC2, C19H28N2

49
c1cc2c(c(CC[C@H]3C[C@@H]4CCN[C@@H]4CCN3)c1)CCC2
C 1.566 3.669 -0.004
C 2.754 3.630 0.723
C 2.835 2.781 1.817
C 1.750 1.984 2.183
C 0.552 2.024 1.472
C -0.617 1.155 1.851
C -0.521 -0.254 1.258
C -0.486 -0.299 -0.268
C -0.354 -1.769 -0.745
C -1.677 -2.407 -1.149
C -1.548 -3.923 -1.385
C -2.469 -4.185 -2.566
N -2.210 -3.009 -3.388
C -2.277 -1.859 -2.482
C -1.552 -0.665 -3.077
C -1.701 0.602 -2.225
N -1.647 0.421 -0.781
C 0.482 2.878 0.368
C 2.086 1.183 3.418
C 3.622 1.251 3.462
C 3.981 2.581 2.777
H 1.482 4.318 -0.865
H 3.593 4.249 0.436
H -0.675 1.074 2.938
H -1.537 1.623 1.505
H 0.379 -0.749 1.632
H -1.373 -0.849 1.608
H 0.393 0.259 -0.605
H 0.083 -2.362 0.063
H 0.341 -1.848 -1.582
H -2.404 -2.240 -0.350
H -0.524 -4.165 -1.673
H -1.803 -4.505 -0.501
H -2.228 -5.098 -3.107
H -3.513 -4.246 -2.226
H -2.865 -2.917 -4.153
H -3.323 -1.571 -2.288
H -0.503 -0.925 -3.215
H -1.949 -0.468 -4.077
H -2.660 1.076 -2.443
H -0.925 1.318 -2.505
H -2.492 -0.038 -0.464
H -0.436 2.908 -0.206
H 1.713 0.160 3.387
H 1.647 1.658 4.301
H 4.023 1.169 4.470
H 4.029 0.428 2.872
H 4.005 3.398 3.504
H 4.952 2.555 2.284

Rotational constants (GHz): 0.713, 0.142, 0.130

c1cc2c(c(CC[C@H]3CCNC3)c1)CC2, C14H19N

34
c1cc2c(c(CC[C@H]3CCNC3)c1)CC2
C 0.726 2.938 1.201
C 0.715 2.515 2.533
C -0.101 1.431 2.804
C -0.855 0.802 1.824
C -0.862 1.203 0.495
C -1.653 0.498 -0.570
C -1.141 -0.922 -0.836
C 0.310 -0.972 -1.285
C 0.827 -2.398 -1.551
C 1.731 -2.267 -2.802
N 1.835 -0.838 -3.127
C 0.595 -0.259 -2.613
C -0.039 2.301 0.218
C -1.449 -0.204 2.795
C -0.596 0.511 3.906
H 1.340 3.781 0.914
H 1.309 3.018 3.283
H -1.620 1.083 -1.492
H -2.701 0.444 -0.268
H -1.766 -1.390 -1.603
H -1.261 -1.519 0.072
H 0.933 -0.503 -0.518
H -0.006 -3.074 -1.747
H 1.369 -2.791 -0.692
H 1.275 -2.779 -3.649
H 2.723 -2.691 -2.659
H 2.605 -0.441 -2.601
H -0.210 -0.470 -3.326
H 0.689 0.822 -2.520
H 0.005 2.678 -0.797
H -2.527 -0.136 2.938
H -1.179 -1.245 2.620
H -1.184 0.992 4.686
H 0.163 -0.118 4.367

Rotational constants (GHz): 1.102, 0.342, 0.312

c1cc2c(c(CO[C@H]3CC[C@H]4CCCCCC[C@H]4C3)c1)CCC2, C22H32O

55
c1cc2c(c(CO[C@H]3CC[C@H]4CCCCCC[C@H]4C3)c1)CCC2
C -2.930 2.962 2.168
C -2.523 3.604 1.001
C -1.261 3.329 0.492
C -0.419 2.416 1.128
C -0.825 1.754 2.285
C 0.086 0.769 2.970
O 0.479 -0.324 2.156
C -0.375 -1.465 2.227
C -1.678 -1.281 1.457
C -1.404 -1.133 -0.033
C -0.659 -2.350 -0.583
C -0.563 -2.328 -2.114
C -0.050 -1.044 -2.802
C 1.303 -1.169 -3.503
C 2.535 -1.025 -2.615
C 2.626 -2.005 -1.445
C 1.801 -1.623 -0.200
C 0.667 -2.593 0.158
C 0.397 -2.651 1.669
C -2.088 2.050 2.799
C 0.886 2.305 0.382
C 0.897 3.584 -0.472
C -0.587 3.889 -0.735
H -3.903 3.172 2.588
H -3.176 4.313 0.510
H 1.014 1.269 3.252
H -0.389 0.403 3.887
H -0.600 -1.654 3.285
H -2.230 -0.422 1.836
H -2.296 -2.166 1.635
H -0.827 -0.220 -0.189
H -2.343 -1.007 -0.578
H -1.283 -3.221 -0.343
H 0.041 -3.179 -2.442
H -1.571 -2.524 -2.485
H -0.784 -0.754 -3.555
H -0.016 -0.211 -2.097
H 1.343 -2.134 -4.018
H 1.365 -0.406 -4.282
H 2.579 -0.004 -2.222
H 3.417 -1.146 -3.248
H 3.675 -2.076 -1.152
H 2.348 -3.004 -1.791
H 1.408 -0.613 -0.307
H 2.471 -1.570 0.659
H 1.013 -3.593 -0.126
H -0.200 -3.542 1.883
H 1.338 -2.752 2.213
H -2.420 1.554 3.703
H 0.877 1.414 -0.252
H 1.752 2.214 1.037
H 1.329 4.399 0.110
H 1.479 3.478 -1.386
H -0.785 4.949 -0.886
H -0.939 3.360 -1.626

Rotational constants (GHz): 0.376, 0.204, 0.167

c1cc2c(c(CO[C@H]3CC[C@@H]4CCCCCC[C@H]4C3)c1)CCC2, C22H32O

55
c1cc2c(c(CO[C@H]3CC[C@@H]4CCCCCC[C@H]4C3)c1)CCC2
C 2.463 -1.320 -4.180
C 1.254 -1.334 -4.869
C 0.336 -0.319 -4.633
C 0.618 0.697 -3.721
C 1.822 0.713 -3.018
C 2.115 1.802 -2.021
O 1.112 1.933 -1.028
C 0.920 0.776 -0.222
C 2.070 0.536 0.740
C 1.735 -0.617 1.676
C 0.442 -0.403 2.471
C 0.230 -1.604 3.410
C -0.193 -1.255 4.840
C -1.331 -0.254 4.992
C -2.688 -0.691 4.454
C -2.777 -0.918 2.941
C -2.100 0.166 2.091
C -0.720 -0.148 1.493
C -0.364 1.001 0.545
C 2.737 -0.310 -3.261
C -0.536 1.662 -3.638
C -1.319 1.364 -4.929
C -1.035 -0.118 -5.227
H 3.193 -2.099 -4.354
H 1.039 -2.122 -5.579
H 2.142 2.773 -2.517
H 3.098 1.632 -1.570
H 0.805 -0.103 -0.870
H 2.232 1.453 1.313
H 2.993 0.318 0.198
H 1.636 -1.542 1.096
H 2.558 -0.777 2.375
H 0.578 0.503 3.076
H -0.475 -2.301 2.957
H 1.171 -2.154 3.484
H 0.679 -0.844 5.355
H -0.452 -2.177 5.367
H -1.445 -0.031 6.055
H -1.045 0.691 4.524
H -3.009 -1.599 4.973
H -3.413 0.084 4.719
H -3.836 -0.955 2.681
H -2.380 -1.896 2.674
H -2.746 0.388 1.239
H -2.038 1.100 2.658
H -0.828 -1.064 0.895
H -0.258 1.926 1.122
H -1.176 1.163 -0.166
H 3.678 -0.315 -2.724
H -1.136 1.448 -2.750
H -0.220 2.702 -3.556
H -0.915 1.972 -5.739
H -2.381 1.584 -4.841
H -1.757 -0.761 -4.714
H -1.083 -0.357 -6.288

Rotational constants (GHz): 0.503, 0.121, 0.112